Calculated electron affinities of radicals (isolated molecules, 298.15 K, from a machine-learned potential, ±0.4 kcal/mol)

{"radical": "CC([NH])(O)O", "anion": "CC([NH-])(O)O", "electron_affinity_kcal_per_mol": 40.3}
{"radical": "CC(N)([O])O", "anion": "CC(N)([O-])O", "electron_affinity_kcal_per_mol": 58.1}
{"radical": "CC([O])(O)B(O)O", "anion": "CC([O-])(O)B(O)O", "electron_affinity_kcal_per_mol": 57.9}